# Electron affinities of radicals (calculated, gas phase, 298.15 K, machine-learned potential, ±0.02 eV)

| radical | anion | electron affinity (eV) |
| --- | --- | --- |
| COCC(=O)OC(=O)[CH]N | COCC(=O)OC(=O)[CH-]N | 1.894 |
| CO[CH]C(=O)OC(=O)CN | CO[CH-]C(=O)OC(=O)CN | 2.050 |
| CO[CH]C(=O)OC(=O)CC(=O)OC | CO[CH-]C(=O)OC(=O)CC(=O)OC | 2.242 |
| [CH2]C(=O)CCC(=O)OC(=O)CCOC | [CH2-]C(=O)CCC(=O)OC(=O)CCOC | 2.376 |
| COC(=O)CC(=O)OC(=O)[CH]SC | COC(=O)CC(=O)OC(=O)[CH-]SC | 2.423 |
| COCCC(=O)OC(=O)C[CH]C(C)=O | COCCC(=O)OC(=O)C[CH-]C(C)=O | 2.474 |
| COCCC(=O)OC(=O)[CH]CC(C)=O | COCCC(=O)OC(=O)[CH-]CC(C)=O | 2.500 |
| COC(=O)CC(=O)OC(=O)[CH]F | COC(=O)CC(=O)OC(=O)[CH-]F | 2.626 |
| COC[CH]C(=O)OC(=O)CCC(C)=O | COC[CH-]C(=O)OC(=O)CCC(C)=O | 2.715 |
| COCC(=O)OC(=O)[CH]C(=O)OC | COCC(=O)OC(=O)[CH-]C(=O)OC | 3.279 |
| COC(=O)[CH]C(=O)OC(=O)CSC | COC(=O)[CH-]C(=O)OC(=O)CSC | 3.331 |
| COC(=O)CC(=O)OC(=O)[CH]C=O | COC(=O)CC(=O)OC(=O)[CH-]C=O | 3.389 |
| COC(=O)[CH]C(=O)OC(=O)CF | COC(=O)[CH-]C(=O)OC(=O)CF | 3.396 |
| COC(=O)[CH]C(=O)OC(=O)CC=O | COC(=O)[CH-]C(=O)OC(=O)CC=O | 3.494 |